Geometry and vibrations, calculated (isolated molecules, Å, at the energy minimum)

NC(=O)c1cnc2cc(F)c3ccnnc3c2n1, C11H6FN5O:

24
NC(=O)c1cnc2cc(F)c3ccnnc3c2n1 C11H6FN5O
C 0.9605 -0.4644 0.6392
C 2.0085 -2.0508 2.0845
O -2.1566 3.1457 -2.8819
H 4.0735 -1.5375 2.3951
H 2.0070 -2.9373 2.7002
C -1.4141 -0.7073 0.0263
H -3.3050 1.1300 -1.8854
C 0.8587 -1.6311 1.4184
C -1.2251 1.5025 -1.4475
H 0.1591 4.1797 -2.8402
N 2.1084 0.2354 0.5264
C -0.3967 -2.3146 1.4839
N -0.1280 1.1264 -0.8221
H 0.7939 2.9390 -1.7786
C -0.2082 0.0125 -0.0758
H -2.4329 -2.4247 0.8867
C -1.1697 2.7475 -2.2893
N 3.1844 -0.1696 1.1572
N -2.5333 -0.3104 -0.6226
C 3.1392 -1.2835 1.9169
C -2.4326 0.7831 -1.3507
C -1.4951 -1.8938 0.8267
F -0.4350 -3.4151 2.2418
N 0.0393 3.3383 -2.3093

Frequencies (harmonic, cm-1): 53, 60, 105, 123, 146, 180, 240, 247, 292, 316, 324, 373, 399, 419, 454, 454, 507, 534, 536, 586, 614, 637, 647, 658, 662, 720, 769, 778, 810, 842, 863, 867, 901, 940, 980, 997, 1049, 1087, 1102, 1107, 1123, 1171, 1173, 1208, 1256, 1268, 1330, 1353, 1401, 1416, 1442, 1466, 1523, 1536, 1583, 1601, 1609, 1629, 1682, 1767, 3206, 3212, 3224, 3226, 3587, 3738
Zero-point energy: 4.470 eV
Entropy at 298.15 K (vibrations below 60 cm^-1 counted as 60): 480.0 J/(mol K)
Rotational constants (GHz): 0.832, 0.292, 0.216

C[S@](=O)[C@H]1C=C(c2ccc([N+](=O)[O-])cc2)C1, C11H11NO3S:

27
C[S@](=O)[C@H]1C=C(c2ccc([N+](=O)[O-])cc2)C1 C11H11NO3S
C -3.2598 0.1479 0.1690
H 5.2839 0.6319 -1.6843
N -4.5313 1.2617 1.9502
O -4.5038 1.8190 3.0377
O -5.5421 1.0690 1.2906
O 2.4793 1.0988 -2.3449
C -2.0495 -0.2937 -0.3470
H -4.1895 0.0071 -0.3584
C -2.0920 1.0049 2.1210
C 0.6860 -1.2807 -1.5139
H 4.2326 0.5485 -0.2492
C -3.2574 0.7894 1.3963
H 5.0029 -0.9424 -0.8956
C 2.1802 -1.2157 -1.0694
H 2.6950 -2.1710 -0.9551
H 2.2017 -0.1184 1.0332
S 3.1556 -0.2142 -2.2300
C 4.5649 0.0236 -1.1423
C 1.6887 -0.5184 0.1708
H -2.1418 1.5107 3.0719
C 0.3983 -0.5563 -0.2146
C -0.8935 0.5614 1.5908
H 0.2844 -2.2899 -1.5938
H -2.0268 -0.7940 -1.3052
H 0.0254 0.7246 2.1363
C -0.8574 -0.0924 0.3529
H 0.4658 -0.7116 -2.4171

Frequencies (harmonic, cm-1): 28, 33, 55, 58, 81, 104, 187, 195, 209, 242, 267, 281, 314, 380, 404, 416, 452, 472, 521, 532, 553, 624, 638, 699, 701, 732, 766, 839, 848, 864, 877, 915, 927, 940, 960, 970, 986, 996, 1017, 1033, 1072, 1113, 1120, 1124, 1134, 1188, 1196, 1213, 1221, 1277, 1308, 1330, 1336, 1347, 1384, 1441, 1453, 1469, 1476, 1530, 1582, 1638, 1651, 1666, 3044, 3060, 3071, 3120, 3150, 3159, 3194, 3195, 3208, 3236, 3238
Zero-point energy: 5.521 eV
Entropy at 298.15 K (vibrations below 60 cm^-1 counted as 60): 517.6 J/(mol K)
Rotational constants (GHz): 1.694, 0.170, 0.165

COC(=O)CNC(=O)NCF, C5H9FN2O3:

20
COC(=O)CNC(=O)NCF C5H9FN2O3
O -1.0964 -1.9328 -1.1172
H -2.9396 -3.0980 -0.1389
N -1.9085 -1.7722 1.0131
H 3.4740 2.8308 0.2941
H -0.1672 0.0317 1.1683
C -3.1114 -2.4402 0.7057
C 0.8177 -0.0296 -0.6623
H 3.6059 3.2233 -1.4438
O 2.3087 1.7383 -1.0334
C -1.0361 -1.4330 -0.0114
H -1.8890 -1.2218 1.8533
O 1.1601 1.7684 0.8965
H 0.2873 0.1692 -1.5946
C 2.9304 2.9687 -0.6363
N -0.0703 -0.5417 0.3462
H 2.1789 3.7418 -0.5029
H 1.6171 -0.7321 -0.8985
H -3.4755 -2.9777 1.5762
C 1.4303 1.2510 -0.1592
F -4.1165 -1.5440 0.3449

Frequencies (harmonic, cm-1): 20, 48, 72, 99, 102, 145, 157, 172, 235, 282, 311, 366, 395, 476, 549, 594, 603, 673, 747, 785, 909, 998, 1002, 1031, 1035, 1143, 1145, 1186, 1220, 1235, 1242, 1251, 1280, 1320, 1402, 1435, 1484, 1499, 1500, 1506, 1508, 1533, 1572, 1774, 1795, 3059, 3070, 3094, 3104, 3154, 3181, 3188, 3609, 3638
Zero-point energy: 4.273 eV
Entropy at 298.15 K (vibrations below 60 cm^-1 counted as 60): 462.3 J/(mol K)
Rotational constants (GHz): 3.369, 0.384, 0.367